# Reaction enthalpies from bond strengths (computed, gas phase, 298.15 K, bond dissociation enthalpies in kJ/mol, ±2 kJ/mol)

CSCC=CNC(C)=O + OO -> CSCC(O)=CNC(C)=O + O; broken C-H in CSCC=CNC(C)=O 458.6, O-O in OO 209.5; formed C-O in CSCC(O)=CNC(C)=O 466.6, H-O in O 496.4; ΔH 668.1 - 963.0 = -294.9 kJ/mol

NCc1nc2ccc(Br)cc2[nH]1 + Br -> Brc1ccc2nc(Br)[nH]c2c1 + CN; broken C-C in NCc1nc2ccc(Br)cc2[nH]1 434.9, Br-H in Br 364.7; formed C-Br in Brc1ccc2nc(Br)[nH]c2c1 349.1, C-H in CN 387.8; ΔH 799.6 - 736.9 = 62.7 kJ/mol

N#CC1CC(C(N)=O)CCC1CO + S -> OCS + N#CC1CCCC(C(N)=O)C1; broken C-C in N#CC1CC(C(N)=O)CCC1CO 370.1, S-H in S 380.5; formed C-S in OCS 304.6, C-H in N#CC1CCCC(C(N)=O)C1 421.4; ΔH 750.6 - 726.0 = 24.6 kJ/mol

CC(=O)OCNS(=O)(=O)CC=O + F -> CC(=O)F + O=CCS(=O)(=O)NCO; broken C-O in CC(=O)OCNS(=O)(=O)CC=O 432.4, F-H in F 570.3; formed C-F in CC(=O)F 509.2, O-H in O=CCS(=O)(=O)NCO 457.7; ΔH 1002.7 - 966.9 = 35.8 kJ/mol

O=C(O)NOc1ccccc1 + F -> O=C(O)NF + Oc1ccccc1; broken N-O in O=C(O)NOc1ccccc1 163.5, F-H in F 570.3; formed N-F in O=C(O)NF 292.5, O-H in Oc1ccccc1 366.6; ΔH 733.8 - 659.1 = 74.7 kJ/mol